Computed positions (Å), displacements from the relaxed shape (Å), forces (eV/Å, ±0.009) and work on the way back, half of force times distance (eV), distorted molecules. Atoms in the order of the SMILES, hydrogens last

## C/N=C(/CCO)CCC#N

atom x y z dx dy dz Fx Fy Fz work
C1 -2.133 0.416 -0.372 0.168 0.117 -0.073 -5.367 -3.548 2.757 0.759
N2 -1.203 0.165 0.639 0.000 0.000 0.000 1.644 0.690 -0.106 0.000
C3 -0.068 -0.286 0.276 0.000 0.000 0.000 0.642 -0.227 0.373 0.000
C4 1.039 -0.383 1.294 0.000 0.000 0.000 -0.068 -0.272 0.031 0.000
C5 0.737 0.304 2.614 0.000 0.000 0.000 0.045 -0.015 -0.007 0.000
O6 -0.349 -0.290 3.290 0.000 0.000 0.000 -0.057 0.010 -0.062 0.000
C7 0.306 -0.727 -1.124 0.000 0.000 0.000 0.056 0.125 0.025 0.000
C8 0.723 0.485 -1.967 0.000 0.000 0.000 0.015 0.032 -0.023 0.000
C9 1.155 0.088 -3.306 0.000 0.000 0.000 -0.001 0.000 -0.010 0.000
N10 1.490 -0.256 -4.357 0.000 0.000 0.000 -0.002 -0.002 0.002 0.000
H11 -2.081 -0.006 -1.323 0.000 0.000 0.000 0.885 -0.192 -1.701 0.000
H12 -3.141 -0.287 0.066 0.000 0.000 0.000 2.251 1.762 -1.246 0.000
H13 -2.616 1.342 -0.307 0.000 0.000 0.000 -0.047 1.649 -0.133 0.000
H14 1.247 -1.443 1.469 0.000 0.000 0.000 0.057 -0.002 0.042 0.000
H15 1.950 0.038 0.856 0.000 0.000 0.000 -0.036 0.005 -0.019 0.000
H16 1.601 0.220 3.272 0.000 0.000 0.000 -0.008 0.007 -0.005 0.000
H17 0.551 1.366 2.434 0.000 0.000 0.000 -0.005 0.020 0.002 0.000
H18 -1.099 -0.162 2.696 0.000 0.000 0.000 0.006 -0.019 0.067 0.000
H19 1.143 -1.423 -1.063 0.000 0.000 0.000 -0.010 0.012 0.022 0.000
H20 -0.513 -1.250 -1.613 0.000 0.000 0.000 -0.009 -0.012 0.001 0.000
H21 -0.107 1.185 -2.063 0.000 0.000 0.000 0.018 -0.006 -0.006 0.000
H22 1.542 1.020 -1.485 0.000 0.000 0.000 -0.007 -0.016 -0.004 0.000

Sum of the work: 0.759 eV. Energy above the relaxed shape: 0.913 eV

## CS(=O)(=O)[C@@H](CB(O)O)C(=O)O

atom x y z dx dy dz Fx Fy Fz work
C1 -1.142 -1.636 1.673 -0.007 0.014 0.009 0.540 -0.798 0.091 0.007
S2 -0.619 -1.954 -0.001 0.016 -0.029 0.006 -3.079 2.877 -1.131 0.070
O3 -1.806 -1.995 -0.853 0.006 0.014 -0.032 1.168 -0.214 1.032 0.015
O4 0.312 -2.994 -0.016 -0.015 -0.008 -0.003 1.658 -1.979 0.130 0.005
C5 0.226 -0.400 -0.498 0.006 0.015 -0.005 -0.447 -0.957 0.166 0.009
C6 -0.689 0.805 -0.346 -0.027 -0.010 -0.015 0.771 0.320 0.426 0.015
B7 -0.031 2.119 -0.942 0.003 -0.001 0.019 -1.087 -0.723 0.216 -0.001
O8 -0.630 3.318 -0.948 0.027 -0.015 -0.006 -2.260 1.184 0.882 0.042
O9 1.144 2.009 -1.541 -0.044 -0.021 0.006 2.630 1.948 -1.579 0.083
C10 1.485 -0.315 0.328 -0.022 -0.008 0.036 0.474 -0.784 -3.408 0.063
O11 1.571 0.139 1.399 0.003 0.008 -0.015 -0.008 1.231 3.215 0.019
O12 2.541 -0.794 -0.362 -0.017 -0.029 0.024 -0.035 -0.087 -0.008 -0.001
H13 -1.904 -0.866 1.704 0.006 0.025 0.013 0.029 -0.096 0.032 0.001
H14 -0.257 -1.415 2.268 0.015 -0.049 0.011 -0.026 0.435 -0.128 0.012
H15 -1.475 -2.605 2.057 0.058 0.003 0.063 -0.387 0.175 -0.270 0.019
H16 0.481 -0.629 -1.537 0.027 -0.014 0.002 -0.018 0.138 0.148 0.001
H17 -1.652 0.629 -0.804 -0.018 0.017 -0.017 -0.243 -0.202 -0.102 -0.001
H18 -0.836 0.986 0.724 0.002 -0.011 -0.008 -0.163 -0.035 -0.045 0.000
H19 -1.537 3.356 -0.537 -0.022 0.032 -0.019 1.732 -0.157 -0.724 0.015
H20 1.510 2.889 -1.916 0.017 0.018 -0.021 -1.082 -2.253 1.025 0.040
H21 3.327 -0.697 0.192 0.004 -0.003 -0.007 -0.168 -0.024 0.028 0.000

Sum of the work: 0.412 eV. Energy above the relaxed shape: 0.414 eV

## C=CC/C(CS)=N\C

atom x y z dx dy dz Fx Fy Fz work
C1 -2.039 -0.740 0.853 0.000 0.000 0.000 0.032 -0.004 -0.012 0.000
C2 -1.040 -1.541 0.485 0.000 0.000 0.000 -0.047 0.039 0.012 0.000
C3 0.292 -1.087 -0.051 0.000 0.000 0.000 0.107 0.072 0.225 0.000
C4 0.495 0.403 0.062 0.000 0.000 0.000 0.170 0.948 0.420 0.000
C5 1.111 0.979 1.342 -0.013 0.085 0.009 0.467 -5.762 -0.228 0.249
S6 2.903 0.523 1.387 0.000 0.000 0.000 -0.425 0.406 -0.006 0.000
N7 0.180 1.280 -0.807 0.000 0.000 0.000 -0.103 -0.081 -0.178 0.000
C8 -0.434 0.842 -2.051 0.000 0.000 0.000 0.014 0.022 -0.027 0.000
H9 -1.959 0.337 0.786 0.000 0.000 0.000 0.002 -0.002 0.004 0.000
H10 -2.966 -1.148 1.228 0.000 0.000 0.000 -0.008 -0.010 0.000 0.000
H11 -1.169 -2.614 0.563 0.000 0.000 0.000 0.008 -0.019 -0.003 0.000
H12 0.396 -1.413 -1.087 0.000 0.000 0.000 0.012 0.047 0.009 0.000
H13 1.089 -1.587 0.504 0.000 0.000 0.000 -0.007 -0.002 -0.002 0.000
H14 0.963 1.962 1.438 0.000 0.000 0.000 -0.542 3.578 0.320 0.000
H15 0.701 0.376 2.194 0.000 0.000 0.000 0.239 0.821 -0.483 0.000
H16 3.225 1.277 0.330 0.000 0.000 0.000 0.091 -0.028 -0.029 0.000
H17 -1.122 0.005 -1.923 0.000 0.000 0.000 -0.014 -0.006 -0.008 0.000
H18 -0.980 1.679 -2.480 0.000 0.000 0.000 0.001 -0.014 0.001 0.000
H19 0.341 0.553 -2.763 0.000 0.000 0.000 0.005 -0.003 -0.016 0.000

Sum of the work: 0.249 eV. Energy above the relaxed shape: 0.234 eV

## CC(=O)N[C@@H]1C=C1c1ccc(F)cc1

atom x y z dx dy dz Fx Fy Fz work
C1 -1.810 -2.178 -2.743 0.000 0.000 0.000 0.007 -0.005 -0.018 0.000
C2 -0.770 -1.202 -2.253 0.000 0.000 0.000 -0.007 -0.038 0.001 0.000
O3 -0.886 0.002 -2.421 0.000 0.000 0.000 0.003 0.038 0.024 0.000
N4 0.298 -1.741 -1.613 0.000 0.000 0.000 0.019 0.009 0.007 0.000
C5 1.380 -0.919 -1.125 0.000 0.000 0.000 -0.040 -0.009 -0.017 0.000
C6 2.142 -1.353 0.075 0.000 0.000 0.000 -0.008 0.020 0.028 0.000
C7 1.321 -0.357 0.253 0.000 0.000 0.000 0.009 -0.016 -0.021 0.000
C8 0.685 0.661 1.053 0.000 0.000 0.000 0.168 -0.258 -0.188 0.000
C9 -0.278 1.489 0.468 0.000 0.000 0.000 0.055 -0.806 -1.834 0.000
C10 -0.900 2.477 1.222 0.000 0.000 0.000 -1.664 -1.123 -7.342 0.000
C11 -0.363 2.333 2.331 0.179 -0.285 -0.220 -5.956 9.602 7.524 2.729
F12 -1.140 3.569 3.284 0.000 0.000 0.000 1.052 -1.659 -1.264 0.000
C13 0.407 1.813 3.160 0.000 0.000 0.000 5.143 -4.569 2.797 0.000
C14 1.019 0.828 2.401 0.000 0.000 0.000 1.408 -1.497 0.132 0.000
H15 -2.765 -1.920 -2.293 0.000 0.000 0.000 -0.007 0.005 0.000 0.000
H16 -1.570 -3.213 -2.510 0.000 0.000 0.000 -0.001 0.004 -0.001 0.000
H17 -1.909 -2.067 -3.821 0.000 0.000 0.000 0.001 0.001 0.015 0.000
H18 0.350 -2.737 -1.501 0.000 0.000 0.000 0.007 0.003 -0.001 0.000
H19 1.855 -0.352 -1.919 0.000 0.000 0.000 0.009 -0.002 -0.003 0.000
H20 2.882 -2.034 0.453 0.000 0.000 0.000 0.001 0.001 -0.001 0.000
H21 -0.535 1.339 -0.572 0.000 0.000 0.000 0.072 -0.116 -0.095 0.000
H22 -1.650 3.127 0.797 0.000 0.000 0.000 0.171 0.087 0.665 0.000
H23 0.648 1.964 4.201 0.000 0.000 0.000 -0.496 0.428 -0.309 0.000
H24 1.764 0.184 2.850 0.000 0.000 0.000 0.053 -0.100 -0.099 0.000

Sum of the work: 2.729 eV. Energy above the relaxed shape: 3.473 eV